**Conformers (computed, isolated molecules, atoms numbered as in the SMILES, hydrogens last, ±0.1 kcal/mol)**

NC/C=C/C=C/C=C/C(F)F:

| conformer | shape | ΔE (kcal/mol) |
| --- | --- | --- |
| 1 | H12-N1-C2-C3 175°; N1-C2-C3-C4 125°; C3-C4-C5-C6 180°; C5-C6-C7-C8 180°; C7-C8-C9-F10 121° | 0.00 |
| 2 | H12-N1-C2-C3 -175°; N1-C2-C3-C4 5°; C3-C4-C5-C6 180°; C5-C6-C7-C8 180°; C7-C8-C9-F10 124° | 0.83 |
| 3 | H12-N1-C2-C3 -178°; N1-C2-C3-C4 -123°; C3-C4-C5-C6 -180°; C5-C6-C7-C8 -180°; C7-C8-C9-F10 121° | 1.63 |
| 4 | H12-N1-C2-C3 59°; N1-C2-C3-C4 0°; C3-C4-C5-C6 -179°; C5-C6-C7-C8 27°; C7-C8-C9-F10 120° | 3.09 |
| 5 | H12-N1-C2-C3 -69°; N1-C2-C3-C4 -6°; C3-C4-C5-C6 -180°; C5-C6-C7-C8 26°; C7-C8-C9-F10 119° | 3.13 |

NC/C=C/C=C/C=C\C(F)F:

| conformer | shape | ΔE (kcal/mol) |
| --- | --- | --- |
| 1 | H12-N1-C2-C3 -67°; N1-C2-C3-C4 126°; C3-C4-C5-C6 -180°; C5-C6-C7-C8 -180°; C7-C8-C9-F10 122° | 0.00 |
| 2 | H12-N1-C2-C3 -173°; N1-C2-C3-C4 7°; C3-C4-C5-C6 -180°; C5-C6-C7-C8 180°; C7-C8-C9-F10 124° | 0.09 |
| 3 | H12-N1-C2-C3 53°; N1-C2-C3-C4 -115°; C3-C4-C5-C6 -180°; C5-C6-C7-C8 179°; C7-C8-C9-F10 120° | 0.16 |
| 4 | H12-N1-C2-C3 -70°; N1-C2-C3-C4 -6°; C3-C4-C5-C6 -179°; C5-C6-C7-C8 39°; C7-C8-C9-F10 145° | 1.98 |
| 5 | H12-N1-C2-C3 -175°; N1-C2-C3-C4 -124°; C3-C4-C5-C6 -178°; C5-C6-C7-C8 40°; C7-C8-C9-F10 144° | 2.01 |

NC/C=C/C=C\C=C/C(F)F:

| conformer | shape | ΔE (kcal/mol) |
| --- | --- | --- |
| 1 | H12-N1-C2-C3 172°; N1-C2-C3-C4 -6°; C3-C4-C5-C6 -180°; C5-C6-C7-C8 -180°; C7-C8-C9-F10 -121° | 0.00 |
| 2 | H12-N1-C2-C3 64°; N1-C2-C3-C4 116°; C3-C4-C5-C6 -180°; C5-C6-C7-C8 -180°; C7-C8-C9-F10 -122° | 0.23 |
| 3 | H12-N1-C2-C3 -64°; N1-C2-C3-C4 -2°; C3-C4-C5-C6 -172°; C5-C6-C7-C8 53°; C7-C8-C9-F10 -119° | 0.86 |
| 4 | H12-N1-C2-C3 -68°; N1-C2-C3-C4 125°; C3-C4-C5-C6 175°; C5-C6-C7-C8 -54°; C7-C8-C9-F10 -126° | 1.30 |

C=C[C@@H]1CNC[C@@]23[C@@H](CCC[C@@H]2O[C@@H](C(F)F)[C@H]3C)C1:

| conformer | shape | ΔE (kcal/mol) |
| --- | --- | --- |
| 1 | C1-C2-C3-C4 121°; O13-C14-C15-F16 -166° | 0.00 |
| 2 | C1-C2-C3-C4 -112°; O13-C14-C15-F16 177° | 1.24 |
| 3 | C1-C2-C3-C4 126°; O13-C14-C15-F16 178° | 1.60 |
| 4 | C1-C2-C3-C4 -110°; O13-C14-C15-F16 -172°; C6 on C7 equatorial; C18 on C7 axial; C20 on C8 equatorial; O13 on C12 equatorial | 2.36 |
| 5 | C1-C2-C3-C4 8°; O13-C14-C15-F16 71°; C6 on C7 equatorial; C18 on C7 axial; C20 on C8 equatorial; O13 on C12 equatorial | 3.13 |

C=C[C@@H]1CNC[C@@]23[C@H](CCC[C@@H]2O[C@H](C(F)F)[C@@H]3C)C1:

| conformer | shape | ΔE (kcal/mol) |
| --- | --- | --- |
| 1 | C1-C2-C3-C4 -112°; O13-C14-C15-F16 175° | 0.00 |
| 2 | C1-C2-C3-C4 117°; O13-C14-C15-F16 60° | 0.09 |
| 3 | C1-C2-C3-C4 145°; O13-C14-C15-F16 69° | 0.44 |
| 4 | C1-C2-C3-C4 -118°; O13-C14-C15-F16 -178° | 1.15 |
| 5 | C1-C2-C3-C4 -10°; O13-C14-C15-F16 -177° | 1.65 |

C=C[C@@H]1CNC[C@]23[C@@H](CCC[C@H]2O[C@@H](C(F)F)[C@H]3C)C1:

| conformer | shape | ΔE (kcal/mol) |
| --- | --- | --- |
| 1 | C1-C2-C3-C4 -116°; O13-C14-C15-F16 73°; C6 on C7 axial; C18 on C7 equatorial; C20 on C8 equatorial; O13 on C12 axial | 0.00 |
| 2 | C1-C2-C3-C4 -116°; O13-C14-C15-F16 -171°; C6 on C7 axial; C18 on C7 equatorial; C20 on C8 equatorial; O13 on C12 axial | 0.30 |
| 3 | C1-C2-C3-C4 120°; O13-C14-C15-F16 73°; C6 on C7 axial; C18 on C7 equatorial; C20 on C8 equatorial; O13 on C12 axial | 0.59 |
| 4 | C1-C2-C3-C4 120°; O13-C14-C15-F16 -171°; C6 on C7 axial; C18 on C7 equatorial; C20 on C8 equatorial; O13 on C12 axial | 0.90 |
| 5 | C1-C2-C3-C4 -112°; O13-C14-C15-F16 -53°; C6 on C7 axial; C18 on C7 equatorial; C20 on C8 equatorial; O13 on C12 axial | 1.39 |